# Bond dissociation enthalpy by substituent, calculated (gas phase, 298.15 K, ±2 kJ/mol)

substituent: molecule | product | bond dissociation enthalpy (kJ/mol)
- hydroxymethyl: CN(CC(=O)O)C(=O)CCO | CN([C]=O)CC(=O)O + [CH2]CO | 379
- tert-butyl: CN(CC(=O)O)C(=O)CC(C)(C)C | CN([C]=O)CC(=O)O + [CH2]C(C)(C)C | 363
- trifluoromethyl: CN(CC(=O)O)C(=O)CC(F)(F)F | CN([C]=O)CC(=O)O + [CH2]C(F)(F)F | 361
- ethynyl: C#CCC(=O)N(C)CC(=O)O | C#C[CH2] + CN([C]=O)CC(=O)O | 310
- hydroxy: CN(CC(=O)O)C(=O)CO | CN([C]=O)CC(=O)O + [CH2]O | 360
- amino: CN(CC(=O)O)C(=O)CN | CN([C]=O)CC(=O)O + [CH2]N | 336
- ethyl: CCCC(=O)N(C)CC(=O)O | [CH2]CC + CN([C]=O)CC(=O)O | 364
- formyl: CN(CC(=O)O)C(=O)CC=O | CN([C]=O)CC(=O)O + [CH2]C=O | 330
- carboxy: CN(CC(=O)O)C(=O)CC(=O)O | CN([C]=O)CC(=O)O + [CH2]C(=O)O | 348
- chloro: CN(CC(=O)O)C(=O)CCl | CN([C]=O)CC(=O)O + [CH2]Cl | 345
- methoxy: COCC(=O)N(C)CC(=O)O | [CH2]OC + CN([C]=O)CC(=O)O | 344
- H: CC(=O)N(C)CC(=O)O | [CH3] + CN([C]=O)CC(=O)O | 367
- isopropyl: CC(C)CC(=O)N(C)CC(=O)O | [CH2]C(C)C + CN([C]=O)CC(=O)O | 366
- 2-hydroxyethyl: CN(CC(=O)O)C(=O)CCCO | CN([C]=O)CC(=O)O + [CH2]CCO | 375
- cyclopropyl: CN(CC(=O)O)C(=O)CC1CC1 | CN([C]=O)CC(=O)O + [CH2]C1CC1 | 350
- mercapto: CN(CC(=O)O)C(=O)CS | CN([C]=O)CC(=O)O + [CH2]S | 332
- cyano: CN(CC(=O)O)C(=O)CC#N | CN([C]=O)CC(=O)O + [CH2]C#N | 326
- bromo: CN(CC(=O)O)C(=O)CBr | CN([C]=O)CC(=O)O + [CH2]Br | 352
- carbamoyl: CN(CC(=O)O)C(=O)CC(N)=O | CN([C]=O)CC(=O)O + [CH2]C(N)=O | 357
- methylsulfonyl: CN(CC(=O)O)C(=O)CS(C)(=O)=O | CN([C]=O)CC(=O)O + [CH2]S(C)(=O)=O | 377
- methoxycarbonyl: COC(=O)CC(=O)N(C)CC(=O)O | [CH2]C(=O)OC + CN([C]=O)CC(=O)O | 343
- vinyl: C=CCC(=O)N(C)CC(=O)O | [CH2]C=C + CN([C]=O)CC(=O)O | 302
- acetamido: CC(=O)NCC(=O)N(C)CC(=O)O | [CH2]NC(C)=O + CN([C]=O)CC(=O)O | 346
- aminomethyl: CN(CC(=O)O)C(=O)CCN | CN([C]=O)CC(=O)O + [CH2]CN | 372
- dimethylamino: CN(C)CC(=O)N(C)CC(=O)O | [CH2]N(C)C + CN([C]=O)CC(=O)O | 331
- propargyl: C#CCCC(=O)N(C)CC(=O)O | C#CC[CH2] + CN([C]=O)CC(=O)O | 370
- acetoxy: CC(=O)OCC(=O)N(C)CC(=O)O | [CH2]OC(C)=O + CN([C]=O)CC(=O)O | 354
- methylthio: CSCC(=O)N(C)CC(=O)O | [CH2]SC + CN([C]=O)CC(=O)O | 334
- nitro: CN(CC(=O)O)C(=O)C[N+](=O)[O-] | CN([C]=O)CC(=O)O + [CH2][N+](=O)[O-] | 344
- phenyl: CN(CC(=O)O)C(=O)Cc1ccccc1 | CN([C]=O)CC(=O)O + [CH2]c1ccccc1 | 314
- methyl: CCC(=O)N(C)CC(=O)O | [CH2]C + CN([C]=O)CC(=O)O | 363
- acetyl: CC(=O)CC(=O)N(C)CC(=O)O | [CH2]C(C)=O + CN([C]=O)CC(=O)O | 344
- benzyl: CN(CC(=O)O)C(=O)CCc1ccccc1 | CN([C]=O)CC(=O)O + [CH2]Cc1ccccc1 | 378
- fluoro: CN(CC(=O)O)C(=O)CF | CN([C]=O)CC(=O)O + [CH2]F | 355

- benzyl: CS(=O)(=O)c1cccnc1Cc1ccccc1 | CS(=O)(=O)c1[c]ccnc1Cc1ccccc1 + [H] | 476
- bromo: CS(=O)(=O)c1cccnc1Br | CS(=O)(=O)c1[c]ccnc1Br + [H] | 480
- phenyl: CS(=O)(=O)c1cccnc1-c1ccccc1 | CS(=O)(=O)c1[c]ccnc1-c1ccccc1 + [H] | 479
- isopropyl: CC(C)c1ncccc1S(C)(=O)=O | CC(C)c1ncc[c]c1S(C)(=O)=O + [H] | 475
- acetamido: CC(=O)Nc1ncccc1S(C)(=O)=O | CC(=O)Nc1ncc[c]c1S(C)(=O)=O + [H] | 479
- hydroperoxy: CS(=O)(=O)c1cccnc1OO | CS(=O)(=O)c1[c]ccnc1OO + [H] | 483
- methylsulfonyl: CS(=O)(=O)c1cccnc1S(C)(=O)=O | CS(=O)(=O)c1[c]ccnc1S(C)(=O)=O + [H] | 478
- vinyl: C=Cc1ncccc1S(C)(=O)=O | C=Cc1ncc[c]c1S(C)(=O)=O + [H] | 479
- phosphono: CS(=O)(=O)c1cccnc1P(=O)(O)O | CS(=O)(=O)c1[c]ccnc1P(=O)(O)O + [H] | 481
- dimethylamino: CN(C)c1ncccc1S(C)(=O)=O | CN(C)c1ncc[c]c1S(C)(=O)=O + [H] | 478
- 4-chlorophenyl: CS(=O)(=O)c1cccnc1-c1ccc(Cl)cc1 | CS(=O)(=O)c1[c]ccnc1-c1ccc(Cl)cc1 + [H] | 479
- ethynyl: C#Cc1ncccc1S(C)(=O)=O | C#Cc1ncc[c]c1S(C)(=O)=O + [H] | 481
- hydroxy: CS(=O)(=O)c1cccnc1O | CS(=O)(=O)c1[c]ccnc1O + [H] | 476
- amino: CS(=O)(=O)c1cccnc1N | CS(=O)(=O)c1[c]ccnc1N + [H] | 479
- H: 3-methylsulfonylpyridine (CS(=O)(=O)c1cccnc1) | CS(=O)(=O)c1[c]ccnc1 + [H] | 476
- trifluoromethyl: CS(=O)(=O)c1cccnc1C(F)(F)F | CS(=O)(=O)c1[c]ccnc1C(F)(F)F + [H] | 480
- dimethoxyphosphoryloxy: COP(=O)(OC)Oc1ncccc1S(C)(=O)=O | COP(=O)(OC)Oc1ncc[c]c1S(C)(=O)=O + [H] | 483
- tert-butyl: CC(C)(C)c1ncccc1S(C)(=O)=O | CC(C)(C)c1ncc[c]c1S(C)(=O)=O + [H] | 468
- methoxy: COc1ncccc1S(C)(=O)=O | COc1ncc[c]c1S(C)(=O)=O + [H] | 481

- trifluoromethyl: FC(F)(F)CCCCc1ccccc1 | FC(F)(F)[CH]CCCc1ccccc1 + [H] | 427
- fluoromethyl: FCCCCCc1ccccc1 | FC[CH]CCCc1ccccc1 + [H] | 417
- acetoxy: CC(=O)OCCCCc1ccccc1 | CC(=O)O[CH]CCCc1ccccc1 + [H] | 409
- methyl: CCCCCc1ccccc1 | C[CH]CCCc1ccccc1 + [H] | 411
- ethyl: CCCCCCc1ccccc1 | CC[CH]CCCc1ccccc1 + [H] | 414
- methoxycarbonyl: COC(=O)CCCCc1ccccc1 | COC(=O)[CH]CCCc1ccccc1 + [H] | 389
- acetyl: CC(=O)CCCCc1ccccc1 | CC(=O)[CH]CCCc1ccccc1 + [H] | 381
- H: CCCCc1ccccc1 | [CH2]CCCc1ccccc1 + [H] | 423
- phenyl: c1ccc(CCCCc2ccccc2)cc1 | [CH](CCCc1ccccc1)c1ccccc1 + [H] | 369
- chloro: ClCCCCc1ccccc1 | Cl[CH]CCCc1ccccc1 + [H] | 407
- cyano: N#CCCCCc1ccccc1 | N#C[CH]CCCc1ccccc1 + [H] | 387
- ethynyl: C#CCCCCc1ccccc1 | C#C[CH]CCCc1ccccc1 + [H] | 371
- methylsulfonyl: CS(=O)(=O)CCCCc1ccccc1 | CS(=O)(=O)[CH]CCCc1ccccc1 + [H] | 420
- cyclopropyl: c1ccc(CCCCC2CC2)cc1 | [CH](CCCc1ccccc1)C1CC1 + [H] | 405
- hydroxymethyl: OCCCCCc1ccccc1 | OC[CH]CCCc1ccccc1 + [H] | 412
- hydroxy: OCCCCc1ccccc1 | O[CH]CCCc1ccccc1 + [H] | 398
- carboxy: O=C(O)CCCCc1ccccc1 | O=C(O)[CH]CCCc1ccccc1 + [H] | 394
- dimethylamino: CN(C)CCCCc1ccccc1 | CN(C)[CH]CCCc1ccccc1 + [H] | 385
- nitro: O=[N+]([O-])CCCCc1ccccc1 | O=[N+]([O-])[CH]CCCc1ccccc1 + [H] | 403
- carbamoyl: NC(=O)CCCCc1ccccc1 | NC(=O)[CH]CCCc1ccccc1 + [H] | 395
- methylthio: CSCCCCc1ccccc1 | CS[CH]CCCc1ccccc1 + [H] | 390
- aminomethyl: NCCCCCc1ccccc1 | NC[CH]CCCc1ccccc1 + [H] | 416
- amino: NCCCCc1ccccc1 | N[CH]CCCc1ccccc1 + [H] | 384
- tert-butyl: CC(C)(C)CCCCc1ccccc1 | CC(C)(C)[CH]CCCc1ccccc1 + [H] | 416
- vinyl: C=CCCCCc1ccccc1 | C=C[CH]CCCc1ccccc1 + [H] | 355
- bromo: BrCCCCc1ccccc1 | Br[CH]CCCc1ccccc1 + [H] | 411
- propargyl: C#CCCCCCc1ccccc1 | C#CC[CH]CCCc1ccccc1 + [H] | 419
- benzyl: c1ccc(CCCCCc2ccccc2)cc1 | [CH](CCCc1ccccc1)Cc1ccccc1 + [H] | 406
- formyl: O=CCCCCc1ccccc1 | O=C[CH]CCCc1ccccc1 + [H] | 378
- propynyl: CC#CCCCCc1ccccc1 | CC#C[CH]CCCc1ccccc1 + [H] | 368
- methoxy: COCCCCc1ccccc1 | CO[CH]CCCc1ccccc1 + [H] | 397
- mercapto: SCCCCc1ccccc1 | S[CH]CCCc1ccccc1 + [H] | 389
- acetamido: CC(=O)NCCCCc1ccccc1 | CC(=O)N[CH]CCCc1ccccc1 + [H] | 392
- fluoro: FCCCCc1ccccc1 | F[CH]CCCc1ccccc1 + [H] | 416
- methoxymethyl: COCCCCCc1ccccc1 | COC[CH]CCCc1ccccc1 + [H] | 418
- allyl: C=CCCCCCc1ccccc1 | C=CC[CH]CCCc1ccccc1 + [H] | 414
- isopropyl: CC(C)CCCCc1ccccc1 | CC(C)[CH]CCCc1ccccc1 + [H] | 411